**Conformers of CN(C)CS(=O)(=O)c1cccnn1, computed (isolated molecules, atoms numbered as in the SMILES, hydrogens last, machine-learned potential, ±0.4 kJ/mol)**

| conformer | shape | relative energy (kJ/mol) |
| --- | --- | --- |
| 1 | C1-N2-C4-S5 -142°; N2-C4-S5-O6 172°; C4-S5-C8-C9 -134° | 0.0 |
| 2 | C1-N2-C4-S5 69°; N2-C4-S5-O6 -168°; C4-S5-C8-C9 -141° | 3.4 |
| 3 | C1-N2-C4-S5 59°; N2-C4-S5-O6 50°; C4-S5-C8-C9 133° | 7.5 |
| 4 | C1-N2-C4-S5 -68°; N2-C4-S5-O6 6°; C4-S5-C8-C9 -142° | 7.9 |